Computed heats of reaction (gas phase, 298.15 K, from a machine-learned potential, ±0.7 kcal/mol):

| reaction | type | heat of reaction (kcal/mol) | ΔG (kcal/mol) |
| --- | --- | --- | --- |
| O=C(C=CC(O)C1CO1)c1ccnc(Cl)c1 + hydrogen chloride (Cl) → O=C(C=CC(O)C1CO1)c1ccncc1 + chlorine (ClCl) | reverse of the chlorination of the aromatic ring | 30.2 | 29.4 |
| O=C(CC(Br)C(O)C1CO1)c1ccncc1 → O=C(C=CC(O)C1CO1)c1ccncc1 + hydrogen bromide (Br) | reverse of the addition of hydrogen bromide to the C=C bond | 15.9 | 4.7 |
| O=C(c1ccncc1)C(Br)CC(O)C1CO1 → O=C(C=CC(O)C1CO1)c1ccncc1 + hydrogen bromide (Br) | reverse of the addition of hydrogen bromide to the C=C bond | 15.1 | 4.2 |
| O=C(C=CC(O)C1CO1)c1ccnc([N+](=O)[O-])c1 + water (O) → O=C(C=CC(O)C1CO1)c1ccncc1 + nitric acid (O[N+](=O)[O-]) | reverse of the nitration of the aromatic ring with nitric acid | 27.2 | 25.8 |
| O=C(c1ccncc1)C(Br)C(Br)C(O)C1CO1 → O=C(C=CC(O)C1CO1)c1ccncc1 + bromine (BrBr) | reverse of the addition of bromine to the C=C bond | 24.4 | 12.0 |
| O=C(c1ccncc1)C1CC=CCC1C(O)C1CO1 → O=C(C=CC(O)C1CO1)c1ccncc1 + 1,3-butadiene (C=CC=C) | reverse of the Diels-Alder reaction with 1,3-butadiene | 39.2 | 23.7 |
| N#CC(O)(C=CC(O)C1CO1)c1ccncc1 → O=C(C=CC(O)C1CO1)c1ccncc1 + hydrogen cyanide (C#N) | reverse of the addition of hydrogen cyanide to the carbonyl group | 6.3 | -5.2 |
| CC=CC(O)C1CO1 + O=Cc1ccncc1 → O=C(C=CC(O)C1CO1)c1ccncc1 + methane (C) | reverse of the exchange of groups with methane | -9.2 | -6.2 |
| CC(CCl)CCO → OCC1CC1CCl + hydrogen ([H][H]) | reverse of the opening of the three-membered ring with hydrogen | 35.3 | 27.0 |
| OCC1CC1(Cl)CCl + hydrogen chloride (Cl) → OCC1CC1CCl + chlorine (ClCl) | reverse of the chlorination of a saturated carbon | 28.4 | 27.5 |
| OCC1CC1CO + hydrogen chloride (Cl) → OCC1CC1CCl + water (O) | reverse of the exchange of chlorine for hydroxyl | -6.6 | -7.0 |
| C=C1CC1CO + hydrogen chloride (Cl) → OCC1CC1CCl | reverse of the loss of hydrogen chloride | -25.5 | -14.8 |
| O=CC1CC1CCl + hydrogen ([H][H]) → OCC1CC1CCl | reverse of the loss of hydrogen from the alcohol | -15.8 | -7.1 |
| C=C1CC1CCl + water (O) → OCC1CC1CCl | reverse of the loss of water | -19.6 | -8.3 |
| CC1CC1CO + chloromethane (CCl) → OCC1CC1CCl + methane (C) | reverse of the exchange of groups with methane | -5.3 | -4.1 |
| CC(CO)CCCl → OCC1CC1CCl + hydrogen ([H][H]) | reverse of the opening of the three-membered ring with hydrogen | 34.7 | 26.5 |
| CC(S)CC(C)(O)C#N → CC(=O)CC(C)S + hydrogen cyanide (C#N) | reverse of the addition of hydrogen cyanide to the carbonyl group | 8.5 | -3.7 |
| 2-butanone (CCC(C)=O) + CCS → CC(=O)CC(C)S + methane (C) | reverse of the exchange of groups with methane | -5.2 | -2.3 |
| CC(S)CC(C)(O)O → CC(=O)CC(C)S + water (O) | reverse of the hydration of the carbonyl group | 5.8 | -6.8 |
| CC(S)CC(=O)CCl + hydrogen chloride (Cl) → CC(=O)CC(C)S + chlorine (ClCl) | reverse of the chlorination of a saturated carbon | 24.8 | 24.2 |
| COC(C)(O)CC(C)S → CC(=O)CC(C)S + methanol (CO) | reverse of the addition of methanol to the carbonyl group | 8.4 | -5.8 |
| CC(=O)CC(S)CCl + hydrogen chloride (Cl) → CC(=O)CC(C)S + chlorine (ClCl) | reverse of the chlorination of a saturated carbon | 28.6 | 27.8 |
| CC(CC(C)S)=NO + water (O) → CC(=O)CC(C)S + hydroxylamine (NO) | reverse of the oxime formation | 10.0 | 7.9 |
| CN=C(C)CC(C)S + water (O) → CC(=O)CC(C)S + methylamine (CN) | reverse of the imine formation with methylamine | -0.7 | -1.5 |
| CNC(CN(C)C)C(F)(F)F → CN=C(CN(C)C)C(F)(F)F + hydrogen ([H][H]) | reverse of the hydrogenation of the C=N bond | 26.9 | 18.0 |
| CN(C)CC(=NCCl)C(F)(F)F + hydrogen chloride (Cl) → CN=C(CN(C)C)C(F)(F)F + chlorine (ClCl) | reverse of the chlorination of a saturated carbon | 27.6 | 26.9 |
| CN=C(C)CN(C)C + fluoroform (FC(F)F) → CN=C(CN(C)C)C(F)(F)F + methane (C) | reverse of the exchange of groups with methane | -1.0 | 1.6 |
| CN=C(CN(C)CCl)C(F)(F)F + hydrogen chloride (Cl) → CN=C(CN(C)C)C(F)(F)F + chlorine (ClCl) | reverse of the chlorination of a saturated carbon | 33.4 | 32.7 |
| CCN(C)C + CN=CC(F)(F)F → CN=C(CN(C)C)C(F)(F)F + methane (C) | reverse of the exchange of groups with methane | -4.9 | -2.2 |
| Nc1ccc2c(O)c[nH]c2c1[N+](=O)[O-] + water (O) → Nc1ccc2c(O)c[nH]c2c1 + nitric acid (O[N+](=O)[O-]) | reverse of the nitration of the aromatic ring with nitric acid | 37.4 | 34.4 |
| Nc1ccc2c(O)c(Cl)[nH]c2c1 + hydrogen chloride (Cl) → Nc1ccc2c(O)c[nH]c2c1 + chlorine (ClCl) | reverse of the chlorination of the aromatic ring | 28.5 | 27.2 |
| Nc1cc2[nH]cc(O)c2cc1Cl + hydrogen chloride (Cl) → Nc1ccc2c(O)c[nH]c2c1 + chlorine (ClCl) | reverse of the chlorination of the aromatic ring | 30.1 | 28.8 |
| Nc1cc([N+](=O)[O-])c2c(O)c[nH]c2c1 + water (O) → Nc1ccc2c(O)c[nH]c2c1 + nitric acid (O[N+](=O)[O-]) | reverse of the nitration of the aromatic ring with nitric acid | 34.1 | 31.3 |
| hydrogen cyanide (C#N) + Cc1oc(N)cc1CN → N#Cc1oc(N)cc1CN + methane (C) | reverse of the exchange of groups with methane | -8.0 | -7.2 |
| NCc1cc(N)oc1C(N)=O → N#Cc1oc(N)cc1CN + water (O) | reverse of the addition of water to the C≡N bond | 21.8 | 10.3 |
| N#Cc1oc(N)c([N+](=O)[O-])c1CN + water (O) → N#Cc1oc(N)cc1CN + nitric acid (O[N+](=O)[O-]) | reverse of the nitration of the aromatic ring with nitric acid | 33.1 | 31.0 |
| N#Cc1oc(N)cc1C(N)Cl + hydrogen chloride (Cl) → N#Cc1oc(N)cc1CN + chlorine (ClCl) | reverse of the chlorination of a saturated carbon | 32.5 | 31.3 |
| N#Cc1oc(N)c(Cl)c1CN + hydrogen chloride (Cl) → N#Cc1oc(N)cc1CN + chlorine (ClCl) | reverse of the chlorination of the aromatic ring | 26.8 | 26.3 |